Conformers (calculated, gas phase, atoms numbered as in the SMILES, hydrogens last, machine-learned potential, ±0.4 kJ/mol)

C1CS[C@@H](S[C@H]2CCC[C@@]34CCN[C@H]3NC[C@H]24)C1

conformer,shape,relative energy (kJ/mol)
1,S3-C4-S5-C6 -166°; C4-S5-C6-C7 74°,0.00
2,S3-C4-S5-C6 61°; C4-S5-C6-C7 112°; S5 on C6 equatorial; C11 on C10 axial; C14 on C10 equatorial; C16 on C17 equatorial,0.60
3,S3-C4-S5-C6 -63°; C4-S5-C6-C7 -42°; S5 on C6 equatorial; C11 on C10 axial; C14 on C10 equatorial; C16 on C17 equatorial,1.40
4,S3-C4-S5-C6 -174°; C4-S5-C6-C7 61°; S5 on C6 equatorial; C11 on C10 axial; C14 on C10 equatorial; C16 on C17 equatorial,2.08

C1CS[C@@]2(CO[C@@H]3CCOC3)CNCN[C@@H]2C1

conformer,shape,relative energy (kJ/mol)
1,S3-C4-C5-O6 -175°; C4-C5-O6-C7 -179°; C5-O6-C7-C8 -169°; C5 on C4 axial; C12 on C4 equatorial; N15 on C16 equatorial; S3 on C4 equatorial; C5 on C4 axial; C17 on C16 equatorial; hydrogen bond N15-H···O6 2.20 Å,0.00
2,S3-C4-C5-O6 78°; C4-C5-O6-C7 -165°; C5-O6-C7-C8 -172°; C5 on C4 axial; C12 on C4 equatorial; N15 on C16 equatorial; S3 on C4 equatorial; C5 on C4 axial; C17 on C16 equatorial,6.15
3,S3-C4-C5-O6 90°; C4-C5-O6-C7 -77°; C5-O6-C7-C8 -63°; C5 on C4 axial; C12 on C4 equatorial; N15 on C16 equatorial; S3 on C4 equatorial; C5 on C4 axial; C17 on C16 equatorial,11.10
4,S3-C4-C5-O6 -56°; C4-C5-O6-C7 -157°; C5-O6-C7-C8 -171°; C5 on C4 axial; C12 on C4 equatorial; N15 on C16 equatorial; S3 on C4 equatorial; C5 on C4 axial; C17 on C16 equatorial,11.90
5,S3-C4-C5-O6 74°; C4-C5-O6-C7 -170°; C5-O6-C7-C8 -177°; C5 on C4 axial; C12 on C4 equatorial; N15 on C16 equatorial; S3 on C4 equatorial; C5 on C4 axial; C17 on C16 equatorial,12.38

C1CS[C@@]2(CO[C@H]3CCOC3)CNCN[C@@H]2C1

conformer,shape,relative energy (kJ/mol)
1,S3-C4-C5-O6 76°; C4-C5-O6-C7 -160°; C5-O6-C7-C8 75°; C5 on C4 axial; C12 on C4 equatorial; N15 on C16 equatorial; S3 on C4 equatorial; C5 on C4 axial; C17 on C16 equatorial,0.00
2,S3-C4-C5-O6 -65°; C4-C5-O6-C7 166°; C5-O6-C7-C8 -63°; C5 on C4 axial; C12 on C4 equatorial; N15 on C16 equatorial; S3 on C4 equatorial; C5 on C4 axial; C17 on C16 equatorial,2.07
3,S3-C4-C5-O6 -67°; C4-C5-O6-C7 174°; C5-O6-C7-C8 172°; C5 on C4 axial; C12 on C4 equatorial; N15 on C16 equatorial; S3 on C4 equatorial; C5 on C4 axial; C17 on C16 equatorial,4.58
4,S3-C4-C5-O6 167°; C4-C5-O6-C7 105°; C5-O6-C7-C8 81°; C5 on C4 axial; C12 on C4 equatorial; N15 on C16 equatorial; S3 on C4 equatorial; C5 on C4 axial; C17 on C16 equatorial; hydrogen bond N13-H···O6 2.19 Å,7.54
5,S3-C4-C5-O6 179°; C4-C5-O6-C7 -177°; C5-O6-C7-C8 178°; hydrogen bond N13-H···O6 2.29 Å,8.42

C1CS[C@@]23CC[C@@H]2CCC[C@@H]3C1

conformer,shape,relative energy (kJ/mol)
1,C5 on C4 axial; C7 on C4 equatorial; C10 on C11 equatorial; S3 on C4 equatorial; C5 on C4 axial; C6 on C7 axial; C12 on C11 equatorial,0.00
2,differs in other angles,7.61
3,differs in other angles,17.73

C1CS[C@@]23CC[C@H]2CCC[C@@H]3C1

conformer,shape,relative energy (kJ/mol)
1,differs in other angles,0.00
2,differs in other angles,5.27

C1CS[C@@]23CC[C@H]2CCC[C@H]3C1

conformer,shape,relative energy (kJ/mol)
1,C5 on C4 axial; C7 on C4 equatorial; C10 on C11 axial; S3 on C4 axial; C5 on C4 equatorial; C6 on C7 equatorial; C12 on C11 equatorial,0.00
2,differs in other angles,16.67
3,differs in other angles,24.83